Calculated geometry and vibrations (isolated molecules, Å, at the energy minimum)

C=C[C@H](Oc1ccccc1)S/C=C/C#N, C12H11NOS

26
C12H11NOS
S 0.6492 -1.9018 -0.7429
C 1.4318 3.4940 -1.0677
H -1.1911 2.2534 0.7026
H 1.7557 4.3878 -1.5801
C 0.6033 1.1897 0.2524
C -0.2289 2.3058 0.2137
H -0.4625 4.3155 -0.4684
H 3.2144 2.3914 -1.5151
H 2.4975 0.3551 -0.3709
C 2.2494 2.3748 -1.0288
C -1.0755 -2.0679 -0.8263
H 0.7048 -2.9710 2.0261
O 0.1009 0.1219 0.9570
C 1.8440 1.2132 -0.3726
H -1.6159 -1.9209 0.1007
H -1.1217 -2.3864 3.5278
C 0.1873 3.4526 -0.4427
N -4.2912 -2.6804 -1.9914
C -0.7748 -1.6820 2.7869
H 1.8491 -0.9791 1.0470
H -1.2070 -2.5186 -2.8982
H -1.2538 -0.7160 2.7348
C 0.7716 -1.1014 0.9098
C 0.2269 -2.0017 1.9712
C -3.1400 -2.5466 -1.9662
C -1.7236 -2.3813 -1.9587

Harmonic vibrations (cm^-1): 16, 38, 55, 64, 68, 116, 137, 170, 205, 232, 233, 310, 322, 413, 417, 447, 473, 504, 512, 555, 583, 622, 652, 699, 762, 769, 797, 828, 843, 870, 901, 954, 961, 977, 990, 999, 1012, 1016, 1020, 1030, 1051, 1103, 1157, 1172, 1198, 1252, 1260, 1272, 1316, 1323, 1328, 1355, 1370, 1448, 1492, 1532, 1628, 1640, 1651, 1690, 2270, 3044, 3165, 3178, 3186, 3187, 3194, 3194, 3205, 3213, 3220, 3262
Zero-point energy: 521.2 kJ/mol
Entropy at 298.15 K (vibrations below 60 cm^-1 counted as 60): 515.6 J/(mol K)
Rotational constants (GHz): 0.723, 0.324, 0.280

C=C[C@H](Oc1ccccc1)S/C=C\C#N, C12H11NOS

26
C12H11NOS
C 1.2944 -1.8255 -1.1216
H 2.8825 1.3033 -2.7135
C -0.8102 0.7291 2.3034
C 3.1050 -0.7940 -2.3330
H 3.0320 -2.8723 -1.7869
H -2.5501 -1.8996 0.0748
C 2.4400 0.4210 -2.2736
C -2.7523 0.1940 -0.0130
H 0.8277 -2.6865 -0.6652
S -0.6555 1.7200 0.8900
C 2.5249 -1.9188 -1.7504
H -0.5944 0.4551 4.3790
H -1.3051 1.1130 -1.2770
C -0.0038 2.4426 3.8177
C 1.2014 0.5316 -1.6425
H 4.0647 -0.8663 -2.8227
C -3.2018 -1.0448 0.1728
C -0.4894 1.1308 3.5442
H -3.4107 1.0472 0.0850
H -1.1759 -0.2757 2.1390
O -0.5888 -0.6345 -0.4440
C -1.3371 0.5403 -0.3463
C 0.6320 -0.6008 -1.0733
N 0.3891 3.5119 4.0331
H 0.7207 1.4957 -1.5930
H -4.2394 -1.2170 0.4172

Harmonic vibrations (cm^-1): 16, 34, 51, 66, 80, 106, 138, 168, 225, 234, 293, 313, 329, 411, 418, 451, 512, 532, 542, 585, 622, 648, 669, 700, 702, 752, 762, 807, 828, 846, 900, 938, 958, 974, 978, 994, 999, 1016, 1020, 1031, 1051, 1104, 1157, 1172, 1199, 1208, 1257, 1274, 1321, 1328, 1357, 1368, 1375, 1447, 1492, 1532, 1614, 1640, 1652, 1689, 2268, 3042, 3164, 3187, 3188, 3188, 3195, 3205, 3214, 3216, 3223, 3261
Zero-point energy: 521.8 kJ/mol
Entropy at 298.15 K (vibrations below 60 cm^-1 counted as 60): 510.7 J/(mol K)
Rotational constants (GHz): 0.763, 0.334, 0.269

C=C[C@H](Oc1ccccc1)S/C=C\C1CC1, C14H16OS

32
C14H16OS
H 2.9455 2.8766 -2.8025
H -0.7357 2.1487 1.0962
C -1.1842 0.8168 -0.5089
C 2.1077 -1.0644 0.5322
C 0.6654 -0.8767 2.6268
H 0.0167 -1.6303 0.6492
C 1.5417 1.3219 -2.8688
C 2.2420 -0.8825 -0.7877
C 0.4163 0.5482 -2.2651
H -3.9128 -1.1619 -0.7151
H -0.3544 -0.6343 2.8837
H 0.2857 -3.0633 2.6698
H 1.8888 0.9326 -3.8172
H -1.8803 -0.6203 -1.9626
H 3.1892 -0.5634 -1.1999
H 2.9881 -0.8912 1.1459
S 0.9366 -1.1815 -1.9311
H 1.4107 -0.1896 3.0001
C 0.8959 -1.4643 1.2535
C -1.4487 1.4319 0.7141
H 2.0458 -2.6056 2.7753
H 1.7859 2.7676 -1.3598
C -3.4987 0.1770 0.9070
H -0.3910 0.4368 -2.9948
C 1.0441 -2.3165 2.4933
H -2.7987 1.5987 2.3606
C -2.0732 -0.1188 -1.0279
O -0.0271 1.2177 -1.1153
C -3.2273 -0.4306 -0.3104
C -2.6014 1.1147 1.4143
C 2.1229 2.3802 -2.3091
H -4.3953 -0.0742 1.4542

Harmonic vibrations (cm^-1): 10, 39, 45, 68, 74, 92, 131, 143, 162, 220, 234, 268, 304, 317, 380, 419, 440, 505, 513, 557, 574, 586, 622, 651, 700, 731, 743, 763, 780, 792, 829, 839, 845, 893, 899, 914, 946, 967, 976, 978, 990, 996, 1014, 1016, 1026, 1048, 1050, 1075, 1101, 1139, 1149, 1150, 1170, 1196, 1205, 1219, 1246, 1271, 1275, 1320, 1329, 1334, 1355, 1367, 1412, 1447, 1474, 1491, 1511, 1532, 1638, 1650, 1661, 1690, 3031, 3125, 3142, 3147, 3161, 3182, 3183, 3183, 3190, 3195, 3202, 3210, 3225, 3230, 3244, 3258
Zero-point energy: 690.3 kJ/mol
Entropy at 298.15 K (vibrations below 60 cm^-1 counted as 60): 531.9 J/(mol K)
Rotational constants (GHz): 0.558, 0.440, 0.314

C=C[C@H](Oc1ccccc1)S/C=C\C=O, C12H12O2S

27
C12H12O2S
C 3.4970 -0.0612 0.4382
H 0.8639 3.1051 -3.1037
C 2.3344 0.1850 -0.1987
H -0.0449 2.8778 -1.5044
H 4.0325 0.7572 0.8982
C 0.0079 0.1202 -1.5356
C -2.0372 0.8689 1.3630
H -0.6879 -0.5557 -2.0408
H -1.7860 1.9176 1.4283
C -3.2267 -1.0741 2.1504
H -3.9109 -1.5338 2.8482
C 0.4473 2.4419 -2.3604
S 1.3517 -1.0071 -0.9685
C -2.9167 0.2801 2.2561
C 0.5342 1.1222 -2.5104
O 3.5173 -2.3786 0.0341
H -1.3003 -1.8665 -0.5212
C -1.4598 0.1044 0.3507
H 1.9442 1.1938 -0.2451
C 4.0543 -1.4025 0.5289
C -2.6429 -1.8269 1.1433
C -1.7550 -1.2490 0.2366
H -2.8673 -2.8803 1.0549
H -3.3623 0.8802 3.0366
O -0.6209 0.7977 -0.4834
H 1.0296 0.6917 -3.3710
H 5.0045 -1.5081 1.0754

Harmonic vibrations (cm^-1): 22, 49, 51, 72, 91, 131, 152, 164, 197, 234, 235, 314, 355, 417, 420, 432, 460, 512, 546, 584, 622, 652, 700, 704, 736, 762, 782, 827, 843, 877, 899, 952, 955, 976, 992, 997, 998, 1015, 1017, 1020, 1029, 1050, 1104, 1156, 1172, 1198, 1199, 1259, 1273, 1321, 1329, 1357, 1368, 1380, 1430, 1447, 1492, 1532, 1580, 1640, 1652, 1689, 1719, 2966, 3035, 3162, 3177, 3184, 3187, 3194, 3200, 3205, 3213, 3225, 3259
Zero-point energy: 551.1 kJ/mol
Entropy at 298.15 K (vibrations below 60 cm^-1 counted as 60): 509.4 J/(mol K)
Rotational constants (GHz): 0.756, 0.352, 0.283